**Computed reaction enthalpies from bond strengths (isolated molecules, 298.15 K, bond dissociation enthalpies in kJ/mol, ±2 kJ/mol)**

CC(=O)c1cccc(OCCO)c1 + Cl → OCCl + COc1cccc(C(C)=O)c1
Broken: C-C in CC(=O)c1cccc(OCCO)c1 362.5, Cl-H in Cl 431.1
Formed: C-Cl in OCCl 348.1, C-H in COc1cccc(C(C)=O)c1 410.9
ΔH = 793.6 - 759.0 = 34.6 kJ/mol